Enthalpies of isomers, calculated (gas phase, 298.15 K):

C16H21FN2O3S (±1.4 kJ/mol):

{"isomer": "O=[N+]([O-])[C@@H]1[C@@H](O)[C@@H](F)[C@H]2CCS[C@@H]2C[C@H]1NCc1ccccc1", "delta_h_relative_to_the_lowest_isomer_listed_kj_per_mol": 7.5}
{"isomer": "O=[N+]([O-])[C@@H]1[C@H](O)[C@@H](F)[C@@H]2CCS[C@H]2C[C@H]1NCc1ccccc1", "delta_h_relative_to_the_lowest_isomer_listed_kj_per_mol": 0.0}
{"isomer": "O=[N+]([O-])[C@@H]1[C@@H](O)[C@@H](F)[C@@H]2CCS[C@@H]2C[C@@H]1NCc1ccccc1", "delta_h_relative_to_the_lowest_isomer_listed_kj_per_mol": 6.2}
{"isomer": "O=[N+]([O-])[C@@H]1[C@@H](O)[C@@H](F)[C@H]2CCS[C@H]2C[C@@H]1NCc1ccccc1", "delta_h_relative_to_the_lowest_isomer_listed_kj_per_mol": 9.4}

C12H14N2 (±1 kJ/mol):

{"isomer": "N#CC[C@@H]1CC[C@H](c2ccncc2)C1", "delta_h_relative_to_the_lowest_isomer_listed_kj_per_mol": 0.0}
{"isomer": "N#CC[C@@H]1CC[C@@H](c2ccncc2)C1", "delta_h_relative_to_the_lowest_isomer_listed_kj_per_mol": 1.1}

C10H16O2 (±0.9 kJ/mol):

{"isomer": "O=C(O)C1CC[C@@H]2CC[C@H]2CC1", "delta_h_relative_to_the_lowest_isomer_listed_kj_per_mol": 5.1}
{"isomer": "O=C(O)[C@H]1CC[C@@H]2CC[C@@H]2CC1", "delta_h_relative_to_the_lowest_isomer_listed_kj_per_mol": 0.0}
{"isomer": "O=C(O)[C@@H]1CC[C@@H]2CC[C@@H]2CC1", "delta_h_relative_to_the_lowest_isomer_listed_kj_per_mol": 8.8}

C7H8N2 (±0.8 kJ/mol):

{"isomer": "N#C[C@H]1C=C[C@@H](N)C=C1", "delta_h_relative_to_the_lowest_isomer_listed_kj_per_mol": 0.0}
{"isomer": "N#C[C@H]1C=C[C@H](N)C=C1", "delta_h_relative_to_the_lowest_isomer_listed_kj_per_mol": 0.4}

C9H13NO (±0.9 kJ/mol):

{"isomer": "C=C[C@@H](CC)O/C=C/CC#N", "delta_h_relative_to_the_lowest_isomer_listed_kj_per_mol": 2.4}
{"isomer": "C=C[C@@H](CC)O/C=C\\CC#N", "delta_h_relative_to_the_lowest_isomer_listed_kj_per_mol": 0.0}

C7H12F2O (±1.9 kJ/mol):

{"isomer": "FC(F)COC1CCCC1", "delta_h_relative_to_the_lowest_isomer_listed_kj_per_mol": 56.3}
{"isomer": "CC(C)CC(=O)CC(F)F", "delta_h_relative_to_the_lowest_isomer_listed_kj_per_mol": 0.0}
{"isomer": "OCC[C@@H]1CC[C@H]1C(F)F", "delta_h_relative_to_the_lowest_isomer_listed_kj_per_mol": 89.9}
{"isomer": "CO[C@@H]1CC[C@H](C(F)F)C1", "delta_h_relative_to_the_lowest_isomer_listed_kj_per_mol": 44.2}
{"isomer": "OCC[C@H]1C[C@@H](C(F)F)C1", "delta_h_relative_to_the_lowest_isomer_listed_kj_per_mol": 92.1}
{"isomer": "CC(C)/C=C(\\O)CC(F)F", "delta_h_relative_to_the_lowest_isomer_listed_kj_per_mol": 42.0}
{"isomer": "OC[C@@H](CC(F)F)C1CC1", "delta_h_relative_to_the_lowest_isomer_listed_kj_per_mol": 104.3}
{"isomer": "CC(C)/C=C/OCC(F)F", "delta_h_relative_to_the_lowest_isomer_listed_kj_per_mol": 105.6}